**Electron affinities of radicals (calculated, gas phase, 298.15 K, from a machine-learned potential, ±2 kJ/mol)**

radical: anion, electron affinity (kJ/mol)
- O=C[C]1CC2CCCC1C2: O=C[C-]1CC2CCCC1C2, 153